Computed heats of reaction (gas phase, 298.15 K, ±0.03 eV)

reaction: type | heat of reaction (eV)
- CCOc1ccsn1 + ClCl (chlorine) -> CC(Cl)Oc1ccsn1 + Cl (hydrogen chloride): chlorination of a saturated carbon | -1.354
- CCOc1ccsn1 + O[N+](=O)[O-] (nitric acid) -> CCOc1cc([N+](=O)[O-])sn1 + O (water): nitration of the aromatic ring with nitric acid | -1.019